Computed bond dissociation enthalpies (isolated molecules, 298.15 K, some bonds left out, from a machine-learned potential, ±1.9 kJ/mol)

**CC#CC1CC1C(C)=O**

bond: radicals formed, bond dissociation enthalpy (kJ/mol)
- C-C: [CH3] + [C]#CC1CC1C(C)=O, 518.7
- C-C: [C]#CC + CC(=O)C1[CH]C1, 561.1
- C-C: CC#CC1[CH]C1 + C[C]=O, 399.6
- C-C: CC#CC1CC1[C]=O + [CH3], 358.4
- C-H: [CH2]C#CC1CC1C(C)=O + [H], 377.0
- C-H: CC#C[C]1CC1C(C)=O + [H], 419.8
- C-H: CC#CC1[CH]C1C(C)=O + [H], 464.3
- C-H: CC#CC1C[C]1C(C)=O + [H], 443.8
- C-H: [CH2]C(=O)C1CC1C#CC + [H], 402.7

**NC(=O)C=[O+][O-]**

- C-N: [NH2] + O=[C]C=[O+][O-], 355.6
- N-H: [NH]C(=O)C=[O+][O-] + [H], 488.9
- C-H: NC(=O)[C]=[O+][O-] + [H], 468.1